Conformers, computed (gas phase, atoms numbered as in the SMILES, hydrogens last, machine-learned potential, ±0.4 kJ/mol)

NN[C@@]1(S)C[C@@H](CO)C1

conformer: shape | energy above the lowest (kJ/mol)
1: H10-N1-N2-C3 163°; N1-N2-C3-S4 59°; N2-C3-S4-H13 76°; C5-C6-C7-O8 42°; C6-C7-O8-H19 19° | 0.00
2: H10-N1-N2-C3 -82°; N1-N2-C3-S4 -53°; N2-C3-S4-H13 -69°; C5-C6-C7-O8 -70°; C6-C7-O8-H19 62° | 4.77
3: H10-N1-N2-C3 157°; N1-N2-C3-S4 59°; N2-C3-S4-H13 -72°; C5-C6-C7-O8 -71°; C6-C7-O8-H19 175° | 6.82
4: H10-N1-N2-C3 -86°; N1-N2-C3-S4 60°; N2-C3-S4-H13 -72°; C5-C6-C7-O8 -73°; C6-C7-O8-H19 66° | 7.77
5: H10-N1-N2-C3 78°; N1-N2-C3-S4 57°; N2-C3-S4-H13 -87°; C5-C6-C7-O8 173°; C6-C7-O8-H19 -178° | 7.98

NN[C@]1(S[C@@]2([C@H](O)[C@@H]3CCCCO3)CC[C@H](CCO)CC2)CN1

1: H24-N1-N2-C3 30°; N1-N2-C3-S4 -46°; N2-C3-S4-C5 -66°; C3-S4-C5-C6 -156°; S4-C5-C6-O7 67°; S4 on C5 equatorial; C6 on C5 axial; C17 on C16 equatorial; C6 on C8 equatorial | 0.00
2: H24-N1-N2-C3 80°; N1-N2-C3-S4 -72°; N2-C3-S4-C5 -64°; C3-S4-C5-C6 -161°; S4-C5-C6-O7 -150°; S4 on C5 equatorial; C6 on C5 axial; C17 on C16 equatorial; C6 on C8 equatorial; hydrogen bond O7-H···O13 1.99 Å | 9.59
3: H24-N1-N2-C3 35°; N1-N2-C3-S4 -64°; N2-C3-S4-C5 90°; C3-S4-C5-C6 -104°; S4-C5-C6-O7 90°; S4 on C5 equatorial; C6 on C5 axial; C17 on C16 equatorial; C6 on C8 equatorial; hydrogen bond N1-H···O7 2.03 Å; hydrogen bond O7-H···O13 2.04 Å | 13.56
4: H24-N1-N2-C3 31°; N1-N2-C3-S4 -48°; N2-C3-S4-C5 -72°; C3-S4-C5-C6 -58°; S4-C5-C6-O7 -60°; S4 on C5 equatorial; C6 on C5 axial; C17 on C16 equatorial; C6 on C8 equatorial | 18.05
5: H24-N1-N2-C3 -139°; N1-N2-C3-S4 -167°; N2-C3-S4-C5 -46°; C3-S4-C5-C6 -51°; S4-C5-C6-O7 55°; S4 on C5 equatorial; C6 on C5 axial; C17 on C16 equatorial; C6 on C8 equatorial | 28.18

NN[C@]1(S[C@@]2([C@H](O)[C@@H]3CCCCO3)CC[C@@H](CCO)CC2)CN1

1: H24-N1-N2-C3 84°; N1-N2-C3-S4 65°; N2-C3-S4-C5 68°; C3-S4-C5-C6 -111°; S4-C5-C6-O7 -179°; hydrogen bond O7-H···O13 2.17 Å | 0.00
2: H24-N1-N2-C3 -157°; N1-N2-C3-S4 -61°; N2-C3-S4-C5 111°; C3-S4-C5-C6 -73°; S4-C5-C6-O7 68°; hydrogen bond N1-H···O13 2.03 Å | 12.25
3: H24-N1-N2-C3 -36°; N1-N2-C3-S4 168°; N2-C3-S4-C5 60°; C3-S4-C5-C6 50°; S4-C5-C6-O7 -175°; hydrogen bond O7-H···O13 2.02 Å | 18.50
4: H24-N1-N2-C3 -83°; N1-N2-C3-S4 -50°; N2-C3-S4-C5 -77°; C3-S4-C5-C6 62°; S4-C5-C6-O7 -77°; hydrogen bond N2-H···O7 1.98 Å; hydrogen bond O7-H···O13 1.87 Å | 26.59
5: H24-N1-N2-C3 86°; N1-N2-C3-S4 60°; N2-C3-S4-C5 59°; C3-S4-C5-C6 48°; S4-C5-C6-O7 -177°; hydrogen bond O7-H···O13 2.00 Å | 27.59

NN[C@]1(S[C@H]2CC[C@H](F)C2)S[C@](F)(Cl)C[C@H]1N

1: H18-N1-N2-C3 85°; N1-N2-C3-S4 54°; N2-C3-S4-C5 42°; C3-S4-C5-C6 71°; C15-C16-N17-H32 169° | 0.00
2: H18-N1-N2-C3 -82°; N1-N2-C3-S4 173°; N2-C3-S4-C5 43°; C3-S4-C5-C6 64°; C15-C16-N17-H32 49° | 6.17
3: H18-N1-N2-C3 -76°; N1-N2-C3-S4 76°; N2-C3-S4-C5 -156°; C3-S4-C5-C6 94°; C15-C16-N17-H32 54° | 6.77
4: H18-N1-N2-C3 159°; N1-N2-C3-S4 174°; N2-C3-S4-C5 61°; C3-S4-C5-C6 156°; C15-C16-N17-H32 63° | 8.90
5: H18-N1-N2-C3 85°; N1-N2-C3-S4 165°; N2-C3-S4-C5 43°; C3-S4-C5-C6 65°; C15-C16-N17-H32 167° | 10.91

NN[C@]1(S[C@H]2CC[C@@H](F)C2)S[C@](F)(Cl)C[C@H]1N

1: H18-N1-N2-C3 -75°; N1-N2-C3-S4 66°; N2-C3-S4-C5 58°; C3-S4-C5-C6 174°; C15-C16-N17-H32 52° | 0.00
2: H18-N1-N2-C3 -81°; N1-N2-C3-S4 174°; N2-C3-S4-C5 54°; C3-S4-C5-C6 150°; C15-C16-N17-H32 56° | 0.08
3: H18-N1-N2-C3 81°; N1-N2-C3-S4 63°; N2-C3-S4-C5 -154°; C3-S4-C5-C6 97°; C15-C16-N17-H32 53° | 2.61
4: H18-N1-N2-C3 -160°; N1-N2-C3-S4 -55°; N2-C3-S4-C5 -84°; C3-S4-C5-C6 60°; C15-C16-N17-H32 56° | 4.10

NN[C@]1(S[C@@H]2CC[C@H](F)C2)S[C@](F)(Cl)C[C@H]1N

1: H18-N1-N2-C3 81°; N1-N2-C3-S4 62°; N2-C3-S4-C5 -154°; C3-S4-C5-C6 -149°; C15-C16-N17-H32 53° | 0.00
2: H18-N1-N2-C3 -32°; N1-N2-C3-S4 167°; N2-C3-S4-C5 52°; C3-S4-C5-C6 -129°; C15-C16-N17-H32 -58° | 5.20
3: H18-N1-N2-C3 161°; N1-N2-C3-S4 173°; N2-C3-S4-C5 54°; C3-S4-C5-C6 -126°; C15-C16-N17-H32 -56° | 7.83
4: H18-N1-N2-C3 162°; N1-N2-C3-S4 173°; N2-C3-S4-C5 42°; C3-S4-C5-C6 -106°; C15-C16-N17-H32 69° | 9.10
5: H18-N1-N2-C3 159°; N1-N2-C3-S4 174°; N2-C3-S4-C5 53°; C3-S4-C5-C6 -90°; C15-C16-N17-H32 173° | 9.33